## Computed reaction enthalpies from bond strengths (isolated molecules, 298.15 K, bond dissociation enthalpies in kJ/mol, ±1.8 kJ/mol)

COOC(C)C + Cl (hydrogen chloride) → COOC(C)CCl + [H][H] (hydrogen): ΔH 68 kJ/mol
  broken: C-H in COOC(C)C 431, Cl-H in Cl (hydrogen chloride) 431
  formed: C-Cl in COOC(C)CCl 359, H-H in [H][H] (hydrogen) 435